Enthalpies of isomers, calculated (gas phase, 298.15 K)

**C8H13NO3S2 (±0.2 kcal/mol)**

| isomer | ΔH relative to the lowest isomer listed (kcal/mol) |
| --- | --- |
| COC(=O)[C@]1(N(C)C)C[C@]2(O)S[C@@H]2S1 | 0.0 |
| COC(=O)[C@]1(N(C)C)C[C@@]2(O)S[C@H]2S1 | 1.2 |

**C16H26F2N2O2 (±0.3 kcal/mol)**

| isomer | ΔH relative to the lowest isomer listed (kcal/mol) |
| --- | --- |
| C[C@]12CCC[C@H]1C[C@H](NC(=O)[C@H]1CCCNC[C@@H]1C(F)F)O2 | 0.0 |
| C[C@]12CCC[C@H]1C[C@@H](NC(=O)[C@H]1CCCNC[C@H]1C(F)F)O2 | 0.6 |
| C[C@]12CCC[C@H]1C[C@H](NC(=O)[C@H]1CCCNC[C@H]1C(F)F)O2 | 2.2 |
| C[C@]12CCC[C@H]1C[C@H](NC(=O)[C@@H]1CCCNC[C@@H]1C(F)F)O2 | 3.7 |

**C7H7F3N2OS (±0.6 kcal/mol)**

| isomer | ΔH relative to the lowest isomer listed (kcal/mol) |
| --- | --- |
| CSc1cc(C(F)(F)F)nc(CO)n1 | 0.0 |
| CNc1cnc(OC(F)(F)F)c(S)c1 | 3.9 |
| CSc1ncc(C(F)(F)F)nc1CO | 6.2 |
| CO[C@H]1Cc2c(n[nH]c2C(F)(F)F)S1 | 25.4 |

**C6H6OS (±0.4 kcal/mol)**

| isomer | ΔH relative to the lowest isomer listed (kcal/mol) |
| --- | --- |
| CC(=O)c1ccsc1 | 0.0 |
| Cc1ccc(C=O)s1 | 3.2 |
| Cc1cscc1C=O | 3.7 |
| C=Cc1cscc1O | 17.2 |
| c1cc2c(s1)CCO2 | 18.3 |
| c1occ2c1CCS2 | 19.2 |